# Electron affinities of radicals, computed (isolated molecules, 298.15 K, ±2 kJ/mol)

radical	anion	electron affinity (kJ/mol)
O=C([CH]C1CO1)ON=CBr	O=C([CH-]C1CO1)ON=CBr	237.3
O=C([CH]C1CO1)ON=CC(F)F	O=C([CH-]C1CO1)ON=CC(F)F	245.3